Tautomeric equilibria, computed (gas phase, 298.15 K, ±2 kJ/mol)

| tautomer A | tautomer B | ΔH (A to B) (kJ/mol) | ΔG (A to B) (kJ/mol) |
| --- | --- | --- | --- |
| C=C(O)Oc1cnc(-c2ccccc2)[nH]1 | CC(=O)Oc1c[nH]c(-c2ccccc2)n1 | -129 | -131 |
| C=C(O)Oc1c[nH]c(-c2ccccc2)n1 | CC(=O)Oc1c[nH]c(-c2ccccc2)n1 | -102 | -105 |
| CC(=O)Oc1cnc(-c2ccccc2)[nH]1 | CC(=O)Oc1c[nH]c(-c2ccccc2)n1 | -11 | -11 |
| CC(=O)Oc1cnc(C#N)[nH]1 | CC(=O)Oc1c[nH]c(C#N)n1 | -10 | -9 |
| C=C(O)Oc1cnc(C#N)[nH]1 | CC(=O)Oc1c[nH]c(C#N)n1 | -128 | -129 |
| C=C(O)Oc1c[nH]c(C#N)n1 | CC(=O)Oc1c[nH]c(C#N)n1 | -106 | -110 |